Acidities (computed, isolated molecules, 298.15 K, ±0.6 kcal/mol)

**CC(C)c1ccc2c(C#N)c[nH]c2c1**

ion formed	atom	deprotonation enthalpy (kcal/mol)
CC(C)c1ccc2c(C#N)c[n-]c2c1	N	332.5

**NCCOC(=O)c1cccc(C(=O)O)c1**

ion formed	atom	deprotonation enthalpy (kcal/mol)
NCCOC(=O)c1cccc(C(=O)[O-])c1	O	334.7
[NH-]CCOC(=O)c1cccc(C(=O)O)c1	N	386.8

**O=[N+]([O-])c1cocc1O**

ion formed	atom	deprotonation enthalpy (kcal/mol)
O=[N+]([O-])c1cocc1[O-]	O	342.5